**Geometry (computed, isolated molecules, Å, at the energy minimum)**

38
C13H17N3O4S
C 2.6669 -0.3525 0.5153
H 2.8264 -0.5610 1.5697
O -1.1062 2.3442 1.9694
C 1.7210 2.0038 0.2492
H 2.4322 -2.5501 0.3072
H -1.0385 1.1882 -0.9810
O 0.5302 0.2217 1.4126
N 1.0097 -1.5041 -0.8555
H 1.0510 0.3604 -1.8218
O 4.8137 -2.0726 -1.0231
H -5.9809 2.9094 1.8880
H 2.1775 2.3438 1.1769
C -0.8036 0.1843 0.9532
H -5.3431 -0.7876 0.2192
H 0.8046 2.5742 0.1054
H 3.5557 0.1413 0.1247
H 3.0450 -4.0744 -1.8647
C -1.6076 1.3601 1.4797
C -3.9139 2.3119 1.7556
O 3.3889 -0.6339 -2.4598
C -0.7602 0.2075 -0.5947
H 1.9866 -3.0240 -2.8700
N -5.8018 1.0434 1.0367
H 2.4017 2.2052 -0.5779
H 3.6945 -3.3056 -3.3380
C -3.1047 1.2675 1.3308
C 2.3407 -1.6367 -0.2775
C 0.7022 -0.0666 -0.8837
C -5.2792 2.1446 1.5827
H -1.2722 -0.7313 1.3163
N -3.6033 0.1564 0.7799
H -1.4310 -0.5264 -1.0332
C 2.9947 -3.2030 -2.5119
S 3.5362 -1.7856 -1.6120
C 1.4314 0.5211 0.3283
H -3.4825 3.1976 2.1958
C -4.9302 0.1081 0.6633
H 0.3482 -1.9793 -0.2552
SMILES: C[C@]12C[C@H](S(C)(=O)=O)N[C@H]1C[C@H](C(=O)c1ccncn1)O2

40
C13H20N2O5
C 2.1898 1.2263 0.0479
C -2.2064 0.8528 0.4538
O -0.2349 -4.2383 -0.2773
C 0.0271 -1.0284 -1.1114
C -2.4722 -0.5144 1.0606
H 1.0377 2.2845 -1.4234
H 1.1195 -2.5689 -2.1542
C -0.6806 -0.1449 -2.1076
H -2.7804 0.9538 -0.4705
H 1.9589 -1.0393 -2.1115
H 2.4706 0.2004 0.2910
C 1.2945 1.2498 -1.1869
C 0.0937 1.1521 1.4606
H 1.8871 -2.0373 -0.6602
H -0.7714 2.2628 -0.1308
N 2.3365 1.6067 2.4567
C -0.7495 1.2138 0.1807
O 1.2331 3.1910 1.0946
C 1.4319 1.8259 1.2295
H -2.5920 1.6161 1.1336
H 0.2718 0.1195 1.7556
H -2.7812 -1.5156 -0.8288
H -2.6401 -2.5812 0.5514
H 3.1011 1.8055 -0.1111
H -1.7597 -0.1700 -2.1295
O -1.3444 -3.4124 -1.9466
H -3.5156 -0.5524 1.3767
H 1.8376 0.8635 -2.0449
H -0.4117 1.6651 2.2807
H 2.0447 3.6257 1.3868
H -1.8770 -0.6554 1.9664
H -0.2217 -2.1300 0.7167
C -2.2376 -1.6703 0.1036
C 0.0036 0.4892 -0.9310
C 1.3231 -1.6984 -1.5310
H -0.2165 -0.0322 -3.0784
O 3.0125 2.5620 2.8142
C -0.7736 -1.9528 -0.2067
N -0.7814 -3.3194 -0.8671
O 2.3734 0.4951 2.9478
SMILES: C[C@]12C[C@]13CC[C@](O)([N+](=O)[O-])C[C@@H]3CCC[C@H]2[N+](=O)[O-]

40
C13H20N2O5
H 2.3399 -1.9448 0.6422
C -1.6523 1.5876 1.2644
H -2.8805 0.5388 -1.2587
C -0.7774 0.3797 -1.6276
H -0.9334 -0.1626 -2.5619
O -3.3398 -0.0554 1.0287
O 2.2987 -3.9910 -0.7357
H 1.6529 1.8582 2.2270
C 1.8416 0.1091 0.1991
H 0.8371 -0.4147 2.7368
H 0.0443 -2.6773 -0.1615
H 0.0852 1.0273 -1.7969
H 0.2186 2.5747 2.9385
C 0.1158 -1.9434 -0.9664
H 1.9649 0.8052 -0.6331
C 0.0338 -0.3208 2.0179
C -0.4901 -0.6145 -0.4962
H -2.2196 1.8514 -2.2077
H -1.2099 2.8922 -0.3002
C 0.3795 0.0063 0.5877
H 1.6246 -1.6026 -3.2393
H 2.4360 0.4902 1.0257
O 1.8059 -1.0419 -2.4743
O 2.0835 -3.5545 -2.8479
H 0.7038 3.0116 1.2963
H -0.8062 -0.9790 2.1964
C -1.9731 2.1266 -0.1281
H -1.4536 -0.8806 -0.0579
C 1.5862 -1.8121 -1.3432
N -2.6818 0.6238 1.8039
C 2.3998 -1.2547 -0.1974
H -1.7706 2.4165 1.9606
C 0.6418 2.1883 2.0107
H 3.4407 -1.1733 -0.5092
C -2.0261 1.2071 -1.3475
O -2.7792 0.5756 3.0198
C -0.2286 1.0652 1.4841
H -0.4420 -2.3261 -1.8238
H -2.9243 2.6588 -0.0616
N 2.0539 -3.2449 -1.6640
SMILES: C[C@]12C[C@]13CC[C@@](O)([N+](=O)[O-])C[C@@H]3CCC[C@H]2[N+](=O)[O-]

33
C11H18O3S
H -0.7218 3.3097 -0.4309
C -0.3157 -0.7302 1.5938
H -3.3286 0.6748 2.5107
C 3.4157 -2.1533 -1.3895
C -2.3916 1.2224 -0.2819
H 4.1577 -1.5396 -1.8915
H -2.7695 2.0092 -0.9194
H 0.2201 2.2505 -1.4657
H -0.7211 -0.8254 -0.4998
C -0.9292 1.2410 0.0801
C -1.9735 1.5802 1.1193
C -2.2595 0.6697 2.2893
H 3.3525 -1.9119 -0.3327
C -0.2328 -0.1345 0.1929
O 2.0009 -1.9774 -3.5650
H 3.6284 -3.2096 -1.5371
H 0.5905 0.0349 -2.3620
H 0.1055 -1.7361 1.5717
H 0.2945 -0.1349 2.2761
O 2.1395 0.1172 0.4919
C -1.7594 -0.7533 2.0720
H -2.3805 -1.2751 1.3388
O 0.8741 -2.6971 -1.4705
C 1.2050 -0.0377 -0.2634
H 2.3118 0.4289 -2.0655
H -2.0327 2.6357 1.3547
H -1.8420 -1.3128 3.0038
H 0.7636 2.5863 0.1833
S 1.8460 -1.8843 -2.1450
C 1.4680 -0.1830 -1.7542
H -2.8494 0.2543 -0.4340
H -1.7520 1.0764 3.1677
C -0.1145 2.4053 -0.4380
SMILES: C[C@]12C[C@H]1CCC[C@@H]2C(=O)CS(C)(=O)=O

48
C17H24F2O3S2
S 1.3125 -1.6879 -2.2655
H 2.8098 -0.1703 3.6285
C 2.4688 0.7436 3.1426
H 0.8142 2.1129 3.2765
H 0.7049 1.9410 -1.9964
C -0.8690 -0.2176 -3.2485
H 2.2487 1.4648 1.1337
C -2.1928 -0.3353 -2.4729
H 1.7088 -2.0236 0.7726
H -1.3413 1.5517 2.5394
H -0.7062 -1.2371 -0.4959
C 0.8354 -0.1342 1.5041
H -1.6567 0.5060 3.9412
H 3.0093 -0.1244 1.1951
C -0.5688 -0.1918 -0.7653
H -2.6768 0.1703 -0.3945
H -1.7605 0.9492 -4.8071
H -1.5698 -1.6912 -4.6826
H -0.6557 -1.8160 3.5789
H -1.1024 1.9379 -3.5134
C 1.0726 1.1101 3.6256
H -0.0184 1.1934 -4.6945
C -0.6483 -1.4298 -4.1600
H -1.8616 1.4540 -1.2868
F 2.1874 0.8299 -1.2757
O 1.2218 -2.0566 2.7556
H 0.1434 -1.2400 -4.8843
C 0.1764 0.0858 2.9274
H 0.9578 1.0834 4.7100
C 0.0607 0.5694 0.3981
F 1.8104 1.0551 -3.3992
H -0.0344 -2.0985 1.1261
C 0.2409 -0.1974 -2.1067
H -2.4129 -1.3869 -2.2785
C 1.1924 0.9883 -2.1952
O -2.0080 -0.3627 2.0848
H 3.2030 1.5254 3.3312
C 2.2468 0.5066 1.6492
C -1.9302 0.3732 -1.1580
S -0.1636 -2.8248 -3.1233
C -0.9239 1.0457 -4.1150
H -2.9333 -0.1158 2.1257
C 0.3180 -1.3169 3.5596
H 0.7252 -1.2760 4.5687
C -1.2689 0.5301 2.9174
O -0.0686 1.7789 0.4426
H -3.0186 0.0884 -3.0440
C 0.9218 -1.6602 1.4284
SMILES: C[C@]12CC[C@H](C(=O)[C@@]34CCC[C@]3(CO)COC4)[C@@]1(C(F)F)SSC2

48
C17H24F2O3S2
H -3.2893 3.4414 -0.2962
C 2.0902 -2.2344 -0.9387
C -0.6837 1.0279 2.6398
C -0.8338 3.3173 -0.4442
H 0.2021 3.2370 -0.7645
C -1.1246 2.5686 0.8411
S 2.6490 -3.5291 1.3789
H -2.7454 2.5674 2.3040
C -2.4451 3.1309 1.4226
S 1.3997 -1.8433 1.6192
C 2.6677 -3.5591 -0.4686
H 2.3747 -1.9144 -3.0756
H -1.1277 4.3669 -0.4171
C 0.6396 -0.8571 -2.2618
C 0.1337 0.5661 -0.1957
H 3.7037 -3.6786 -0.7787
H -1.2229 1.1450 3.5782
H -0.3662 3.2104 2.7838
C -2.0618 1.3304 -0.9453
H 3.9445 -1.3368 -1.4774
H 0.1822 0.4024 2.8525
F -0.5891 -3.5503 -1.2960
O -3.5797 3.1757 0.5828
H 0.2849 -4.0716 0.4195
H 1.0123 -2.9649 -2.6930
C -1.2118 1.1264 0.3044
H -1.4110 -0.7205 1.5022
H -3.1254 1.2915 -0.7199
C 0.8071 -1.9888 -0.0956
O -1.7082 2.6587 -1.4012
H -1.8398 0.6384 -1.7575
C 0.0520 -0.8365 -0.8169
C -0.2208 2.4052 2.0637
H 0.8282 2.3807 1.7883
H 3.6262 -1.2362 0.2562
C 1.5638 -2.0876 -2.3699
H -2.1879 4.1423 1.7606
H 2.7837 -0.1573 -0.8437
F -1.2710 -2.8617 0.6403
C -0.1520 -3.1962 -0.0536
C 3.1703 -1.1641 -0.7280
H -0.1592 -0.8812 -3.0009
H -2.6479 0.4888 1.7823
O 1.1757 1.1795 -0.1805
C -1.5896 0.3500 1.5665
H 2.0875 -4.4180 -0.8023
H -0.9984 -1.1154 -0.8425
H 1.2135 0.0541 -2.4215
SMILES: C[C@]12CC[C@H](C(=O)[C@@]34CCC[C@@]3(CO)COC4)[C@]1(C(F)F)SSC2